Enthalpies of homolysis (computed, isolated molecules, 298.15 K, from a machine-learned potential, ±0.6 kcal/mol):

**COCC(C)(C)OC(C)=O**

bond,radicals formed,enthalpy of homolysis (kcal/mol)
C-O,[CH3] + CC(=O)OC(C)(C)C[O],82.9
C-O,C[O] + [CH2]C(C)(C)OC(C)=O,85.9
C-C,[CH2]OC + C[C](C)OC(C)=O,85.0
C-C,COC[C](C)OC(C)=O + [CH3],89.8
C-O,COC[C](C)C + CC([O])=O,88.6
C-O,COCC(C)(C)[O] + C[C]=O,97.7
C-C,COCC(C)(C)O[C]=O + [CH3],91.5
C-H,[CH2]OCC(C)(C)OC(C)=O + [H],96.6
C-H,CO[CH]C(C)(C)OC(C)=O + [H],94.2
C-H,[CH2]C(C)(COC)OC(C)=O + [H],102.8
C-H,[CH2]C(=O)OC(C)(C)COC + [H],98.5

**CC(=O)c1cccc(C=CCN(C)C)c1**

bond,radicals formed,enthalpy of homolysis (kcal/mol)
C-C,[CH3] + CN(C)CC=Cc1cccc([C]=O)c1,85.0
C-C,C[C]=O + CN(C)CC=Cc1c[c]ccc1,97.8
C-C,CC(=O)c1c[c]ccc1 + [CH]=CCN(C)C,117.2
C-C,[CH]=Cc1cccc(C(C)=O)c1 + [CH2]N(C)C,94.4
C-N,[CH2]C=Cc1cccc(C(C)=O)c1 + C[N]C,61.1
C-N,C[N]CC=Cc1cccc(C(C)=O)c1 + [CH3],79.5
C-H,[CH2]C(=O)c1cccc(C=CCN(C)C)c1 + [H],96.6
C-H,CC(=O)c1[c]ccc(C=CCN(C)C)c1 + [H],112.2
C-H,CC(=O)c1c[c]cc(C=CCN(C)C)c1 + [H],112.7
C-H,CC(=O)c1cc[c]c(C=CCN(C)C)c1 + [H],112.3
C-H,CC(=O)c1cccc([C]=CCN(C)C)c1 + [H],104.3
C-H,CC(=O)c1cccc(C=[C]CN(C)C)c1 + [H],109.0
C-H,CC(=O)c1cccc(C=C[CH]N(C)C)c1 + [H],74.1
C-H,[CH2]N(C)CC=Cc1cccc(C(C)=O)c1 + [H],92.7
C-H,CC(=O)c1[c]c(C=CCN(C)C)ccc1 + [H],111.3